# Calculated electron affinities of radicals (isolated molecules, 298.15 K, from a machine-learned potential, ±0.5 kcal/mol)

radical                 anion                    electron affinity (kcal/mol)
[O]C(=O)C=Cc1ccc(F)cc1  O=C([O-])C=Cc1ccc(F)cc1  83.2
[O]c1ccc(F)c(C2CC2)c1   [O-]c1ccc(F)c(C2CC2)c1   52.5
CCC(C)(C)C[NH]          CCC(C)(C)C[NH-]          19.2
[C]#CCCC(=NC)NC(C)=O    [C-]#CCCC(=NC)NC(C)=O    78.6
C#CCCC([N]C(C)=O)=NC    C#CCCC(=NC)[N-]C(C)=O    71.6
C#CCCC(=NC)NC([CH2])=O  C#CCCC(=NC)NC([CH2-])=O  50.6